Calculated positions (nm) and forces (kJ/mol/nm, ±9), one bond to hydrogen stretched or pressed. Atoms in the order of the SMILES, hydrogens last

molecule	bond	relaxed length (nm)	length (nm)	force on H, away from its neighbour (kJ/mol/nm)	energy above the relaxed shape (kJ/mol)
C=C(C)CC(=O)[C@H](O)Oc1ccccc1	C11–H25	0.1078	0.1186	-2733	16.3
C=C[C@H](S/C=C\C(C)=O)C(=O)OC	C8–H22	0.1091	0.1418	-4309	95.2
CC(C)(C)C[C@H](O)CP(=O)(O)O	C4–H20	0.1093	0.1201	-2511	15.2

C=C(C)CC(=O)[C@H](O)Oc1ccccc1

29
positions, forces
C -0.0014 -0.2763 -0.0474 21 8 -5
C 0.1266 -0.2485 -0.0220 -6 10 2
C 0.2399 -0.3038 -0.1032 24 -5 22
C 0.1654 -0.1562 0.0911 -1 -10 23
C 0.2141 -0.0245 0.0365 21 -9 -10
O 0.3299 0.0104 0.0373 -7 2 4
C 0.1092 0.0697 -0.0243 -29 -4 -5
O 0.1701 0.1791 -0.0815 45 12 15
O 0.0256 0.1020 0.0850 9 -3 7
C -0.0984 0.1531 0.0557 109 -6 -53
C -0.1318 0.2082 -0.0675 1690 213 -1876
C -0.2612 0.2561 -0.0870 26 13 -72
C -0.3556 0.2505 0.0147 37 -7 12
C -0.3199 0.1966 0.1381 -27 7 4
C -0.1918 0.1478 0.1589 -14 -2 -21
H -0.0810 -0.2349 0.0129 -9 1 10
H -0.0290 -0.3415 -0.1290 -6 -8 -11
H 0.2032 -0.3644 -0.1856 -1 -8 -10
H 0.3049 -0.3654 -0.0408 -15 16 -14
H 0.3021 -0.2237 -0.1437 -11 -6 1
H 0.0792 -0.1370 0.1549 3 -1 -2
H 0.2462 -0.1992 0.1503 -3 1 -7
H 0.0497 0.0182 -0.1002 6 -2 10
H 0.2598 0.1823 -0.0454 -9 -6 -9
H -0.0509 0.2177 -0.1537 -1864 -211 1988
H -0.2874 0.2991 -0.1826 0 -2 0
H -0.4555 0.2882 -0.0015 6 0 0
H -0.3922 0.1919 0.2183 0 2 0
H -0.1624 0.1050 0.2537 6 3 -1

C=C[C@H](S/C=C\C(C)=O)C(=O)OC

25
positions, forces
C -0.1852 0.2703 -0.1462 5 -23 -6
C -0.0805 0.1982 -0.1070 6 30 4
C -0.0778 0.0491 -0.1147 -5 13 -15
S -0.0838 -0.0308 0.0500 -1 -14 -4
C 0.0663 0.0256 0.1188 -8 -15 -8
C 0.1130 0.0072 0.2436 -36 7 35
C 0.0518 -0.0638 0.3576 95 -180 -281
C -0.0824 -0.1303 0.3423 203 -2375 -2467
O 0.1121 -0.0680 0.4635 -105 -24 25
C 0.0431 -0.0028 -0.1890 10 -18 -5
O 0.1527 0.0472 -0.1836 4 7 1
O 0.0138 -0.1127 -0.2588 -5 4 3
C 0.1260 -0.1727 -0.3252 -18 -14 -35
H -0.1846 0.3780 -0.1389 -1 9 2
H -0.2741 0.2235 -0.1865 -1 3 3
H 0.0083 0.2462 -0.0679 -2 -1 -1
H -0.1679 0.0113 -0.1627 -2 -4 2
H 0.1288 0.0793 0.0486 -3 0 -9
H 0.2101 0.0491 0.2664 -8 -2 1
H -0.1584 -0.0572 0.3143 -17 -180 -241
H -0.1091 -0.1770 0.4366 6 -226 -143
H -0.0780 -0.2281 0.2397 -133 2982 3108
H 0.1714 -0.1018 -0.3938 -2 3 2
H 0.0857 -0.2579 -0.3787 11 18 17
H 0.1999 -0.2044 -0.2521 11 -2 14

CC(C)(C)C[C@H](O)CP(=O)(O)O

29
positions, forces
C 0.0254 0.3158 0.0398 8 -5 25
C -0.0511 0.1852 0.0176 -69 114 -28
C -0.1011 0.1808 -0.1266 0 4 -25
C -0.1703 0.1822 0.1132 -1260 1761 -389
C 0.0469 0.0698 0.0454 -17 -12 32
C 0.0088 -0.0684 -0.0046 14 -9 -19
O -0.1124 -0.1084 0.0561 -10 0 11
C 0.1208 -0.1684 0.0285 7 7 3
P 0.0877 -0.3278 -0.0438 27 -6 30
O -0.0509 -0.3742 -0.0300 -11 -3 -6
O 0.1383 -0.3069 -0.1924 -9 -17 -33
O 0.1939 -0.4297 0.0165 -13 -5 10
H 0.0658 0.3202 0.1411 -2 1 -8
H -0.0405 0.4016 0.0263 -9 -1 -3
H 0.1084 0.3252 -0.0303 12 -2 -13
H -0.1631 0.0929 -0.1443 -2 1 2
H -0.0179 0.1795 -0.1974 -2 -5 6
H -0.1616 0.2691 -0.1479 8 -5 10
H -0.2288 0.0915 0.1008 -68 59 -22
H -0.2409 0.2772 0.0931 1465 -1992 435
H -0.1364 0.1869 0.2169 -58 80 -20
H 0.1427 0.0946 -0.0015 -8 7 -1
H 0.0649 0.0638 0.1532 2 -3 0
H -0.0031 -0.0648 -0.1136 -4 0 6
H -0.1293 -0.2001 0.0303 -3 5 -2
H 0.2176 -0.1332 -0.0074 -11 -3 1
H 0.1264 -0.1808 0.1368 2 1 -5
H 0.1022 -0.3724 -0.2530 9 19 13
H 0.1511 -0.4929 0.0751 1 9 -11